# Conformers (computed, isolated molecules, atoms numbered as in the SMILES, hydrogens last, ±0.1 kcal/mol)

## COC(=O)C(F)(F)C#Cc1cnc(N)nn1

conformer	shape	ΔE (kcal/mol)
1	C1-O2-C3-O4 1°; O2-C3-C5-F6 -55°; N12-C13-N14-H21 -170°	0.00
2	C1-O2-C3-O4 0°; O2-C3-C5-F6 -172°; N12-C13-N14-H21 -171°	0.10
3	C1-O2-C3-O4 0°; O2-C3-C5-F6 -63°; N12-C13-N14-H21 170°	0.48
4	C1-O2-C3-O4 0°; O2-C3-C5-F6 117°; N12-C13-N14-H21 11°	0.84

## COC(=O)C(F)(F)C(F)(F)[C@H]1CCN1

conformer	shape	ΔE (kcal/mol)
1	C1-O2-C3-O4 -4°; O2-C3-C5-F6 144°; C3-C5-C8-F9 -58°; C5-C8-C11-C12 -171°	0.00
2	C1-O2-C3-O4 -1°; O2-C3-C5-F6 165°; C3-C5-C8-F9 69°; C5-C8-C11-C12 79°	0.52
3	C1-O2-C3-O4 2°; O2-C3-C5-F6 -155°; C3-C5-C8-F9 56°; C5-C8-C11-C12 77°	0.64
4	C1-O2-C3-O4 0°; O2-C3-C5-F6 34°; C3-C5-C8-F9 70°; C5-C8-C11-C12 86°	1.05
5	C1-O2-C3-O4 0°; O2-C3-C5-F6 133°; C3-C5-C8-F9 53°; C5-C8-C11-C12 -174°	1.06

## COC(=O)C(F)(F)[C@H]1CC[C@](O)(OC(F)(F)F)C[C@@H](F)C1

conformer	shape	ΔE (kcal/mol)
1	C1-O2-C3-O4 0°; O2-C3-C5-F6 -28°; C3-C5-C8-C9 -58°; C10-C11-O12-H30 171°; C10-C11-O13-C14 79°	0.00
2	C1-O2-C3-O4 1°; O2-C3-C5-F6 95°; C3-C5-C8-C9 64°; C10-C11-O12-H30 173°; C10-C11-O13-C14 -172°	0.16
3	C1-O2-C3-O4 -2°; O2-C3-C5-F6 -62°; C3-C5-C8-C9 57°; C10-C11-O12-H30 -54°; C10-C11-O13-C14 49°	0.28
4	C1-O2-C3-O4 -1°; O2-C3-C5-F6 -61°; C3-C5-C8-C9 59°; C10-C11-O12-H30 173°; C10-C11-O13-C14 -173°	0.35
5	C1-O2-C3-O4 0°; O2-C3-C5-F6 -9°; C3-C5-C8-C9 177°; C10-C11-O12-H30 171°; C10-C11-O13-C14 44°	0.36

## COC(=O)C(F)(F)[C@H]1CC[C@@](O)(OC(F)(F)F)C[C@H](F)C1

conformer	shape	ΔE (kcal/mol)
1	C1-O2-C3-O4 -1°; O2-C3-C5-F6 -59°; C3-C5-C8-C9 50°; C10-C11-O12-H30 -173°; C10-C11-O13-C14 -80°	0.00
2	C1-O2-C3-O4 -1°; O2-C3-C5-F6 14°; C3-C5-C8-C9 169°; C10-C11-O12-H30 -173°; C10-C11-O13-C14 -80°	0.07
3	C1-O2-C3-O4 1°; O2-C3-C5-F6 118°; C3-C5-C8-C9 55°; C10-C11-O12-H30 48°; C10-C11-O13-C14 -149°	0.58
4	C1-O2-C3-O4 -2°; O2-C3-C5-F6 -62°; C3-C5-C8-C9 60°; C10-C11-O12-H30 47°; C10-C11-O13-C14 -155°	0.64
5	C1-O2-C3-O4 0°; O2-C3-C5-F6 -28°; C3-C5-C8-C9 -58°; C10-C11-O12-H30 -178°; C10-C11-O13-C14 178°	1.11

## COC(=O)C(F)(F)CO[C@H]1C[C@H](F)[C@H](O)[C@H]1F

conformer	shape	ΔE (kcal/mol)
1	C1-O2-C3-O4 0°; O2-C3-C5-F6 56°; C3-C5-C8-O9 -46°; C5-C8-O9-C10 -91°; C8-O9-C10-C11 157°	0.00
2	C1-O2-C3-O4 3°; O2-C3-C5-F6 -152°; C3-C5-C8-O9 -71°; C5-C8-O9-C10 143°; C8-O9-C10-C11 161°	0.56
3	C1-O2-C3-O4 -3°; O2-C3-C5-F6 63°; C3-C5-C8-O9 -51°; C5-C8-O9-C10 -180°; C8-O9-C10-C11 175°	0.80
4	C1-O2-C3-O4 1°; O2-C3-C5-F6 -138°; C3-C5-C8-O9 -47°; C5-C8-O9-C10 -73°; C8-O9-C10-C11 -173°	1.17

## COC(=O)C(F)(F)CO[C@H]1C[C@H](F)[C@H](O)[C@@H]1F

conformer	shape	ΔE (kcal/mol)
1	C1-O2-C3-O4 -1°; O2-C3-C5-F6 21°; C3-C5-C8-O9 -60°; C5-C8-O9-C10 161°; C8-O9-C10-C11 169°	0.00
2	C1-O2-C3-O4 0°; O2-C3-C5-F6 95°; C3-C5-C8-O9 61°; C5-C8-O9-C10 -163°; C8-O9-C10-C11 70°	0.68
3	C1-O2-C3-O4 0°; O2-C3-C5-F6 116°; C3-C5-C8-O9 57°; C5-C8-O9-C10 178°; C8-O9-C10-C11 166°	0.75
4	C1-O2-C3-O4 -1°; O2-C3-C5-F6 -64°; C3-C5-C8-O9 51°; C5-C8-O9-C10 175°; C8-O9-C10-C11 166°	0.81
5	C1-O2-C3-O4 0°; O2-C3-C5-F6 121°; C3-C5-C8-O9 56°; C5-C8-O9-C10 175°; C8-O9-C10-C11 166°	0.81